Bonds broken and formed, computed (isolated molecules, 298.15 K, bond dissociation enthalpies in kcal/mol, ±0.6 kcal/mol)

COC(=O)CC(C)(C)[N+](=O)[O-] + BrBr -> CBr + COC(=O)CC(C)(Br)[N+](=O)[O-]
Broken: C-C in COC(=O)CC(C)(C)[N+](=O)[O-] 85.2, Br-Br in BrBr 46.0
Formed: C-Br in CBr 70.2, C-Br in COC(=O)CC(C)(Br)[N+](=O)[O-] 60.2
ΔH = 131.2 - 130.4 = 0.8 kcal/mol